Conformers of C[C@H]1CCC[C@@H]2NCC[C@@H](C(=O)Nc3ccccc3B(O)O)[C@H]12 (calculated, isolated molecules, atoms numbered as in the SMILES, hydrogens last, machine-learned potential, ±0.4 kJ/mol):

conformer	shape	energy above the lowest (kJ/mol)
1	C9-C10-C11-O12 56°; C10-C11-N13-C14 -176°; C11-N13-C14-C15 -7°; C18-C19-B20-O21 180°; C19-B20-O21-H46 -180°; C1 on C2 axial; N7 on C6 equatorial; C10 on C23 axial; C5 on C6 axial; C11 on C10 equatorial; C2 on C23 equatorial; hydrogen bond N13-H···O21 1.90 Å	0.0
2	C9-C10-C11-O12 64°; C10-C11-N13-C14 2°; C11-N13-C14-C15 52°; C18-C19-B20-O21 -27°; C19-B20-O21-H46 -6°; C1 on C2 axial; N7 on C6 equatorial; C10 on C23 axial; C5 on C6 axial; C11 on C10 equatorial; C2 on C23 equatorial; hydrogen bond N13-H···O22 2.10 Å	5.9
3	C9-C10-C11-O12 -107°; C10-C11-N13-C14 170°; C11-N13-C14-C15 -132°; C18-C19-B20-O21 -127°; C19-B20-O21-H46 -5°; C1 on C2 axial; N7 on C6 equatorial; C10 on C23 axial; C5 on C6 axial; C11 on C10 equatorial; C2 on C23 equatorial	11.4